Conformers of COC(=O)COC(=O)NCBr (computed, gas phase, atoms numbered as in the SMILES, hydrogens last, ±0.004 eV)

conformer,shape,relative energy (eV)
1,C1-O2-C3-O4 -1°; O2-C3-C5-O6 -173°; C3-C5-O6-C7 73°; C5-O6-C7-O8 6°; O6-C7-N9-C10 170°,0.000
2,C1-O2-C3-O4 5°; O2-C3-C5-O6 11°; C3-C5-O6-C7 68°; C5-O6-C7-O8 7°; O6-C7-N9-C10 166°,0.002
3,C1-O2-C3-O4 3°; O2-C3-C5-O6 11°; C3-C5-O6-C7 69°; C5-O6-C7-O8 6°; O6-C7-N9-C10 17°,0.062
4,C1-O2-C3-O4 0°; O2-C3-C5-O6 -176°; C3-C5-O6-C7 -174°; C5-O6-C7-O8 2°; O6-C7-N9-C10 17°,0.100
5,C1-O2-C3-O4 0°; O2-C3-C5-O6 -2°; C3-C5-O6-C7 178°; C5-O6-C7-O8 -1°; O6-C7-N9-C10 -16°,0.132

19
COC(=O)COC(=O)NCBr conformer 1, 0.000 eV
C -1.22 -2.86 1.92
O -0.28 -2.59 0.87
C -0.51 -1.46 0.20
O -1.42 -0.71 0.40
C 0.54 -1.28 -0.88
O 0.40 -0.02 -1.50
C 0.81 1.01 -0.73
O 1.35 0.89 0.34
N 0.57 2.20 -1.37
C 0.72 3.41 -0.66
Br -0.88 3.91 0.39
H -2.22 -2.96 1.51
H -1.20 -2.05 2.65
H -0.89 -3.79 2.37
H 1.53 -1.40 -0.45
H 0.38 -2.02 -1.66
H -0.07 2.16 -2.14
H 0.88 4.24 -1.34
H 1.52 3.32 0.06

19
COC(=O)COC(=O)NCBr conformer 2, 0.002 eV
C -0.53 2.56 0.87
O -0.65 1.14 0.85
C -0.16 0.53 1.93
O 0.27 1.09 2.90
C -0.23 -0.98 1.83
O -0.57 -1.46 0.54
C 0.38 -1.23 -0.39
O 1.48 -0.80 -0.15
N -0.08 -1.60 -1.62
C 0.64 -1.19 -2.77
Br 0.23 0.66 -3.32
H -1.06 2.97 1.72
H -0.97 2.90 -0.06
H 0.52 2.85 0.92
H -1.02 -1.33 2.49
H 0.73 -1.38 2.16
H -1.07 -1.73 -1.70
H 1.70 -1.19 -2.56
H 0.38 -1.79 -3.63

19
COC(=O)COC(=O)NCBr conformer 3, 0.062 eV
C -0.35 1.61 2.30
O -0.47 0.65 1.25
C -0.71 -0.59 1.67
O -0.87 -0.93 2.81
C -0.80 -1.59 0.53
O -0.38 -1.07 -0.73
C 0.95 -0.83 -0.80
O 1.74 -1.12 0.06
N 1.28 -0.26 -2.00
C 0.35 0.36 -2.86
Br -0.18 2.18 -2.30
H -1.25 1.62 2.91
H -0.22 2.57 1.80
H 0.51 1.38 2.92
H -1.84 -1.86 0.40
H -0.21 -2.46 0.80
H 2.23 0.07 -2.02
H 0.78 0.49 -3.85
H -0.57 -0.20 -2.90

19
COC(=O)COC(=O)NCBr conformer 4, 0.100 eV
C -2.42 -2.72 -1.38
O -1.23 -1.94 -1.57
C -1.02 -1.01 -0.63
O -1.74 -0.81 0.31
C 0.25 -0.26 -0.96
O 0.50 0.64 0.10
C 1.53 1.47 -0.11
O 2.19 1.50 -1.11
N 1.70 2.31 0.96
C 1.14 2.07 2.23
Br 2.14 0.72 3.28
H -2.46 -3.40 -2.22
H -2.37 -3.27 -0.45
H -3.29 -2.07 -1.36
H 1.07 -0.96 -1.07
H 0.13 0.27 -1.90
H 2.56 2.83 0.91
H 1.17 2.96 2.84
H 0.14 1.67 2.15